Bond dissociation enthalpy by substituent (computed, gas phase, 298.15 K, machine-learned potential, ±2 kJ/mol):

substituent,molecule,product,bond dissociation enthalpy (kJ/mol)
H,CC(=O)N(C)C[N+](=O)[O-],CC(=O)N(C)[CH][N+](=O)[O-] + [H],390
chloro,CN(C[N+](=O)[O-])C(=O)CCl,CN([CH][N+](=O)[O-])C(=O)CCl + [H],393
cyclopropyl,CN(C[N+](=O)[O-])C(=O)CC1CC1,CN([CH][N+](=O)[O-])C(=O)CC1CC1 + [H],393
methylthio,CSCC(=O)N(C)C[N+](=O)[O-],CSCC(=O)N(C)[CH][N+](=O)[O-] + [H],394
amino,CN(C[N+](=O)[O-])C(=O)CN,CN([CH][N+](=O)[O-])C(=O)CN + [H],394
propargyl,C#CCCC(=O)N(C)C[N+](=O)[O-],C#CCCC(=O)N(C)[CH][N+](=O)[O-] + [H],395
tert-butyl,CN(C[N+](=O)[O-])C(=O)CC(C)(C)C,CN([CH][N+](=O)[O-])C(=O)CC(C)(C)C + [H],396
formyl,CN(C[N+](=O)[O-])C(=O)CC=O,CN([CH][N+](=O)[O-])C(=O)CC=O + [H],397
hydroxy,CN(C[N+](=O)[O-])C(=O)CO,CN([CH][N+](=O)[O-])C(=O)CO + [H],397
carboxy,CN(C[N+](=O)[O-])C(=O)CC(=O)O,CN([CH][N+](=O)[O-])C(=O)CC(=O)O + [H],397
nitro,CN(C[N+](=O)[O-])C(=O)C[N+](=O)[O-],CN([CH][N+](=O)[O-])C(=O)C[N+](=O)[O-] + [H],397
acetamido,CC(=O)NCC(=O)N(C)C[N+](=O)[O-],CC(=O)NCC(=O)N(C)[CH][N+](=O)[O-] + [H],398

substituent,molecule,product,bond dissociation enthalpy (kJ/mol)
methylthio,CSCCCCCC(C)C,CSC[CH]CCCC(C)C + [H],407
mercapto,CC(C)CCCCCS,CC(C)CCC[CH]CS + [H],408
benzyl,CC(C)CCCCCCc1ccccc1,CC(C)CCC[CH]CCc1ccccc1 + [H],408
isopropyl,CC(C)CCCCCC(C)C,CC(C)C[CH]CCCC(C)C + [H],411
tert-butyl,CC(C)CCCCCC(C)(C)C,CC(C)CCC[CH]CC(C)(C)C + [H],411
acetyl,CC(=O)CCCCCC(C)C,CC(=O)C[CH]CCCC(C)C + [H],412
ethyl,CCCCCCCC(C)C,CCC[CH]CCCC(C)C + [H],414
vinyl,C=CCCCCCC(C)C,C=CC[CH]CCCC(C)C + [H],415
amino,CC(C)CCCCCN,CC(C)CCC[CH]CN + [H],416
carbamoyl,CC(C)CCCCCC(N)=O,CC(C)CCC[CH]CC(N)=O + [H],417
methoxycarbonyl,COC(=O)CCCCCC(C)C,COC(=O)C[CH]CCCC(C)C + [H],417
cyano,CC(C)CCCCCC#N,CC(C)CCC[CH]CC#N + [H],419

substituent,molecule,product,bond dissociation enthalpy (kJ/mol)
vinyl,C=CCCCCOC,C=C[CH]CCCOC + [H],352
amino,COCCCCN,COCCC[CH]N + [H],381
acetyl,COCCCCC(C)=O,COCCC[CH]C(C)=O + [H],384
azidocarbonyl,COCCCCC(=O)N=[N+]=[N-],COCCC[CH]C(=O)N=[N+]=[N-] + [H],388
mercapto,COCCCCS,COCCC[CH]S + [H],391
acetoxy,COCCCCOC(C)=O,COCCC[CH]OC(C)=O + [H],411
aminomethyl,COCCCCCN,COCCC[CH]CN + [H],413
bromo,COCCCCBr,COCCC[CH]Br + [H],413
methyl,CCCCCOC,C[CH]CCCOC + [H],414
methylsulfonyl,COCCCCS(C)(=O)=O,COCCC[CH]S(C)(=O)=O + [H],416
fluoro,COCCCCF,COCCC[CH]F + [H],417
H,CCCCOC,[CH2]CCCOC + [H],424